# Isomers of C11H11ClO2 (calculated, gas phase, 298.15 K, from a machine-learned potential, ±1 kJ/mol)

{"isomer": "Cc1ccc([C@@H]2COC(=O)[C@H]2Cl)cc1", "enthalpy_above_the_lowest_of_these_kj_per_mol": 0.0}
{"isomer": "Cc1ccc([C@@H]2COC(=O)[C@@H]2Cl)cc1", "enthalpy_above_the_lowest_of_these_kj_per_mol": 5.8}